Bond strengths, computed (isolated molecules, 298.15 K, ±0.02 eV):

OCC1NC1C(F)F:

| bond | radicals formed | bond dissociation enthalpy (eV) |
| --- | --- | --- |
| C-F | OCC1NC1[CH]F + [F] (fluorine atom) | 5.100 |
| O-H | [O]CC1NC1C(F)F + [H] (hydrogen atom) | 4.614 |
| C-H | OCC1N[C]1C(F)F + [H] (hydrogen atom) | 4.608 |
| C-H | OC[C]1NC1C(F)F + [H] (hydrogen atom) | 4.554 |
| C-C | OCC1[CH]N1 + F[CH]F | 4.388 |
| C-H | OCC1NC1[C](F)F + [H] (hydrogen atom) | 4.352 |
| N-H | OCC1[N]C1C(F)F + [H] (hydrogen atom) | 4.250 |
| C-C | [CH2]O + FC(F)C1[CH]N1 | 4.109 |
| C-O | [OH] (hydroxyl radical) + [CH2]C1NC1C(F)F | 4.106 |
| C-H | O[CH]C1NC1C(F)F + [H] (hydrogen atom) | 4.015 |

COC(=O)c1ccc(NC(C)=O)cn1:

| bond | radicals formed | bond dissociation enthalpy (eV) |
| --- | --- | --- |
| C-H | COC(=O)c1[c]cc(NC(C)=O)cn1 + [H] (hydrogen atom) | 4.967 |
| C-H | COC(=O)c1c[c]c(NC(C)=O)cn1 + [H] (hydrogen atom) | 4.913 |
| C-N | COC(=O)c1cc[c]cn1 + CC([NH])=O | 4.806 |
| C-H | COC(=O)c1ccc(NC(C)=O)[c]n1 + [H] (hydrogen atom) | 4.589 |
| C-C | CO[C]=O + CC(=O)Nc1cc[c]nc1 | 4.420 |
| C-O | C[O] (methoxy radical) + CC(=O)Nc1ccc([C]=O)nc1 | 4.343 |
| C-H | [CH2]OC(=O)c1ccc(NC(C)=O)cn1 + [H] (hydrogen atom) | 4.293 |
| C-H | [CH2]C(=O)Nc1ccc(C(=O)OC)nc1 + [H] (hydrogen atom) | 4.249 |
| N-H | COC(=O)c1ccc([N]C(C)=O)cn1 + [H] (hydrogen atom) | 4.240 |
| C-C | COC(=O)c1ccc(N[C]=O)cn1 + [CH3] (methyl radical) | 3.852 |
| C-O | [CH3] (methyl radical) + CC(=O)Nc1ccc(C([O])=O)nc1 | 3.779 |
| C-N | COC(=O)c1ccc([NH])cn1 + C[C]=O (acetyl radical) | 3.633 |